Computed bond strengths (isolated molecules, 298.15 K, machine-learned potential, ±0.5 kcal/mol)

Oc1cc(C2CC2)on1

| bond | radicals formed | bond dissociation enthalpy (kcal/mol) |
| --- | --- | --- |
| O-H | [O]c1cc(C2CC2)on1 + [H] | 91.1 |
| C-H | Oc1cc([C]2CC2)on1 + [H] | 98.5 |
| C-H | Oc1cc(C2[CH]C2)on1 + [H] | 108.8 |
| C-O | [OH] + [c]1cc(C2CC2)on1 | 116.1 |
| C-C | Oc1c[c]on1 + [CH]1CC1 | 120.9 |
| C-H | Oc1[c]c(C2CC2)on1 + [H] | 122.0 |

ClCCc1ccco1

| bond | radicals formed | bond dissociation enthalpy (kcal/mol) |
| --- | --- | --- |
| C-C | [CH2]Cl + [CH2]c1ccco1 | 73.4 |
| C-H | ClC[CH]c1ccco1 + [H] | 85.0 |
| C-Cl | [Cl] + [CH2]Cc1ccco1 | 85.4 |
| C-H | Cl[CH]Cc1ccco1 + [H] | 98.5 |
| C-C | [CH2]CCl + [c]1ccco1 | 111.7 |
| C-H | ClCCc1cc[c]o1 + [H] | 119.9 |
| C-H | ClCCc1c[c]co1 + [H] | 120.0 |
| C-H | ClCCc1[c]cco1 + [H] | 120.0 |

C#CC1CCCCC1=O

| bond | radicals formed | bond dissociation enthalpy (kcal/mol) |
| --- | --- | --- |
| C-H | C#C[C]1CCCCC1=O + [H] | 83.2 |
| C-H | C#CC1CCC[CH]C1=O + [H] | 92.2 |
| C-H | C#CC1CC[CH]CC1=O + [H] | 99.0 |
| C-H | C#CC1C[CH]CCC1=O + [H] | 99.8 |
| C-H | C#CC1[CH]CCCC1=O + [H] | 100.2 |
| C-C | [C]#C + O=C1[CH]CCCC1 | 115.0 |
| C-H | [C]#CC1CCCCC1=O + [H] | 133.2 |

COCCN=C=N

| bond | radicals formed | bond dissociation enthalpy (kcal/mol) |
| --- | --- | --- |
| C-N | [CH2]COC + [N]=C=N | 75.8 |
| C-C | [CH2]OC + [CH2]N=C=N | 80.3 |
| C-O | [CH3] + N=C=NCC[O] | 84.2 |
| C-O | C[O] + [CH2]CN=C=N | 87.2 |
| N-H | COCCN=C=[N] + [H] | 89.7 |
| C-H | COC[CH]N=C=N + [H] | 92.4 |
| C-H | CO[CH]CN=C=N + [H] | 95.6 |
| C-H | [CH2]OCCN=C=N + [H] | 96.5 |

CN(C)C=CO

| bond | radicals formed | bond dissociation enthalpy (kcal/mol) |
| --- | --- | --- |
| C-N | [CH3] + C[N]C=CO | 59.2 |
| O-H | CN(C)C=C[O] + [H] | 71.6 |
| C-H | [CH2]N(C)C=CO + [H] | 95.1 |
| C-N | C[N]C + [CH]=CO | 95.2 |
| C-H | CN(C)[C]=CO + [H] | 106.0 |
| C-O | [CH]=CN(C)C + [OH] | 108.6 |
| C-H | CN(C)C=[C]O + [H] | 112.8 |

CCCC(=O)OCCN

| bond | radicals formed | bond dissociation enthalpy (kcal/mol) |
| --- | --- | --- |
| C-C | [CH2]OC(=O)CCC + [CH2]N | 82.7 |
| C-C | [CH2]C + [CH2]C(=O)OCCN | 85.6 |
| C-N | [CH2]COC(=O)CCC + [NH2] | 87.0 |
| C-C | [CH3] + [CH2]CC(=O)OCCN | 89.7 |
| C-H | CCCC(=O)OC[CH]N + [H] | 89.7 |
| C-O | CCCC([O])=O + [CH2]CN | 90.1 |
| C-C | [CH2]CC + NCCO[C]=O | 93.4 |
| C-H | CC[CH]C(=O)OCCN + [H] | 94.1 |
| C-H | CCCC(=O)O[CH]CN + [H] | 98.2 |
| C-H | C[CH]CC(=O)OCCN + [H] | 99.3 |
| C-O | CCC[C]=O + NCC[O] | 99.8 |
| N-H | CCCC(=O)OCC[NH] + [H] | 100.6 |
| C-H | [CH2]CCC(=O)OCCN + [H] | 101.5 |

C#CCC=C=O

| bond | radicals formed | bond dissociation enthalpy (kcal/mol) |
| --- | --- | --- |
| C-C | C#C[CH2] + [CH]=C=O | 79.2 |
| C-H | C#C[CH]C=C=O + [H] | 79.5 |
| C-H | C#CC[C]=C=O + [H] | 102.5 |
| C-C | [C]#C + [CH2]C=C=O | 111.8 |
| C-H | [C]#CCC=C=O + [H] | 133.3 |

NCc1coc(CN)n1

| bond | radicals formed | bond dissociation enthalpy (kcal/mol) |
| --- | --- | --- |
| C-N | [CH2]c1nc(CN)co1 + [NH2] | 73.5 |
| C-N | [NH2] + [CH2]c1coc(CN)n1 | 74.4 |
| C-H | N[CH]c1nc(CN)co1 + [H] | 79.1 |
| C-H | N[CH]c1coc(CN)n1 + [H] | 81.3 |
| N-H | [NH]Cc1coc(CN)n1 + [H] | 100.7 |
| N-H | [NH]Cc1nc(CN)co1 + [H] | 100.9 |
| C-C | [CH2]N + NCc1n[c]co1 | 103.6 |
| C-C | NCc1co[c]n1 + [CH2]N | 104.8 |
| C-H | NCc1[c]oc(CN)n1 + [H] | 121.1 |